# Tautomers, computed (isolated molecules, 298.15 K, machine-learned potential, ±1.6 kJ/mol)

tautomer A,tautomer B,ΔH (A to B) (kJ/mol),ΔG (A to B) (kJ/mol),B at equilibrium (%)
N=C(O)CC(F)(F)F,NC(=O)CC(F)(F)F,-52.1,-52.7,>99
NC(O)=CC(F)(F)F,NC(=O)CC(F)(F)F,-81.5,-82.4,>99
CC=C1C=NCC(=S)C1,CCc1cncc(S)c1,-119.3,-119.7,>99
CCC1=CC(=S)CN=C1,CCc1cncc(S)c1,-96.7,-97.7,>99
CC=C1C=NC=C(S)C1,CCc1cncc(S)c1,-109.1,-106.9,>99
C=C(C)C(O)=C1CO1,C=C(C)C(=O)C1CO1,-70.0,-70.0,>99